Computed geometry (isolated molecules, Å, at the energy minimum)

48
C20H25BrO2
H -0.6552 0.6453 0.2972
H -2.6608 -0.3582 1.3980
H 2.5438 2.9335 -2.8042
H -3.3697 -1.4476 5.4807
H -0.6828 -3.7692 3.0551
O -0.0729 -3.2560 0.6987
H -0.3910 -2.6978 -1.5852
C -1.3798 -0.9948 -2.4564
C -1.3717 0.5367 -2.4445
H 0.3126 2.8521 -3.6080
C 0.0709 1.0032 -2.4794
H -0.2945 3.0847 -1.9815
C -2.8726 -1.6366 4.5411
H -1.8771 0.9199 -1.5554
C 0.8646 0.5259 -1.2565
C -2.4748 -1.0146 2.2340
C 2.2261 1.1851 -1.5362
C -0.8808 -2.3682 0.8307
C 0.8887 -1.0019 -1.2684
H -1.9256 0.9072 -3.3093
H -0.9999 -1.3332 -3.4240
H 3.2892 1.5050 1.7590
H 3.5316 0.1137 -0.2183
C 0.3027 1.0997 0.0587
C -3.0963 -0.8005 3.4549
H -2.3906 -1.3906 -2.3538
H 1.3924 -1.4273 -0.4003
H 4.0957 1.7257 -0.6088
H -1.8231 -3.3688 5.2364
C -2.0023 -2.7129 4.3968
H 1.9002 3.3257 -1.2269
C -0.5006 -1.6321 -1.3894
C 1.2711 0.9295 1.2263
H 0.8168 1.3217 2.1378
C -1.6028 -2.0951 2.1058
C 1.8453 2.5997 -2.0378
H 0.1164 2.1693 -0.0687
O -1.2260 -1.5110 -0.1362
H 1.4573 -1.3253 -2.1467
C 0.3968 2.4934 -2.5830
C 3.2018 1.1469 -0.3638
H 0.5424 0.5142 -3.3441
H 2.3936 2.7221 0.8738
Br -4.2717 0.6660 3.6448
C -1.3657 -2.9430 3.1852
C 2.5844 1.6474 0.9385
H 2.6789 0.6435 -2.3737
H 1.4649 -0.1322 1.4070

Structure: O=C(O[C@H]1CC[C@H]2CC[C@H]3CCCC[C@@]23C1)c1cccc(Br)c1

48
C20H25BrO2
H 0.2453 1.9931 -0.1586
H -5.3514 -0.3306 -1.1369
H 2.0688 3.4204 0.4067
C -2.9758 1.9118 -3.1688
C 3.1247 -2.1052 1.2097
C -1.0235 -0.8986 1.1989
H 0.3563 -0.2086 -1.1020
C 1.2137 1.6929 -0.5632
C -3.3558 0.3894 -1.3620
H 3.6563 -2.0541 0.2564
O -3.6149 -1.0823 0.4948
H 0.3667 -0.2546 2.7009
H 3.3859 0.2068 0.3395
H -0.1391 1.0010 1.5915
Br -1.7988 3.0108 -4.1568
H 3.5979 2.0985 1.9875
H 1.2872 -2.0357 2.1074
H -1.4409 1.2677 -1.8119
C -5.1722 1.0270 -2.8051
C 1.6205 -1.8867 1.0713
C 2.6663 1.6876 1.5939
C -4.3125 1.8390 -3.5385
C 0.6332 -2.6902 0.2525
H 1.8921 1.8681 2.3427
C -0.7422 -2.3751 0.8696
H 3.3613 -3.0574 1.6839
C -4.6991 0.3030 -1.7193
H 4.5513 -0.7014 2.1725
H -1.5649 -2.7447 0.2583
C 2.7889 0.2155 1.2603
C 1.4260 -0.3730 0.8229
H 2.1059 -0.1828 -1.2166
H 0.6754 -2.4223 -0.8042
C 0.1725 -0.0412 1.6470
H -1.7983 -0.8679 1.9631
C 1.2584 0.1519 -0.6126
H 0.8105 -3.7648 0.3232
C 3.4798 -0.8743 2.0763
H -0.8007 -2.9154 1.8180
O -1.5813 -0.2259 0.0364
H -6.2136 0.9646 -3.0855
H 3.2480 2.3653 -0.3424
C -2.4815 1.1972 -2.0885
C -2.8904 -0.3928 -0.1810
H -4.6721 2.4077 -4.3832
H 3.0610 -0.9934 3.0790
H 1.2437 2.0870 -1.5813
C 2.3317 2.3725 0.2541

Structure: O=C(O[C@H]1CC[C@H]2CC[C@@H]3CCCC[C@]32C1)c1cccc(Br)c1

44
C15H25NO2S
C -1.5868 0.2107 4.1040
H 3.7648 0.5296 -3.1583
S -2.5728 -1.2256 4.6116
H 3.5397 -0.1241 -0.5077
H -0.6786 -2.2641 3.6145
H 4.1266 1.7272 -1.9291
C 1.5917 1.5756 -4.1690
H -1.9553 1.0177 4.7349
O -0.0608 2.0600 1.1109
H -0.8941 1.2585 -2.7898
H -3.2539 -3.5215 2.5935
H 2.3784 1.3946 -4.9018
C 0.0111 0.8589 1.0196
H -3.3544 -2.2356 0.6371
H 2.3310 -0.7125 -1.6486
C -1.6475 -0.9878 0.8123
H 0.4674 2.5825 -1.4926
H -0.2410 -0.1401 -1.9581
H 0.9519 2.3722 -4.5558
H 0.0478 0.0935 -4.6618
C -0.8502 -0.1172 1.7997
C 0.9887 1.6817 -1.8064
N -1.7016 0.6121 2.7210
C 1.6993 1.0411 -0.6148
H 1.3879 -0.5213 -3.7064
H -3.4280 -1.1231 1.9887
H -1.5123 1.6021 2.6255
H -0.1502 -0.7551 2.3492
H 2.4332 3.0289 -2.7881
C 3.3344 1.0967 -2.3330
H -0.5511 -0.0049 4.3948
C 0.7426 0.3455 -3.8622
C -2.7669 -1.8009 1.4482
C -1.7238 -2.5538 3.7174
C 2.7875 0.1860 -1.2303
H -0.9514 -1.6378 0.2781
H -2.0961 -0.3205 0.0713
C -2.3561 -2.9397 2.3763
O 0.8559 0.2146 0.2090
C 2.1454 1.9789 -2.8020
H -1.7393 -3.4175 4.3811
C 0.0297 0.7276 -2.5588
H -1.6673 -3.6148 1.8585
H 2.1245 1.8218 0.0176

Structure: O=C(O[C@H]1CC[C@H]2CCC[C@H]21)[C@@H]1CCCCSCN1

44
C15H25NO2S
H 0.2568 1.2744 2.1817
H 1.7473 -1.0684 -1.8371
C -0.3555 1.2396 4.7252
H 1.8642 -0.4476 -5.5545
C -0.2929 -0.3832 -1.8950
C 1.0309 -1.4082 -3.8538
H -2.8708 0.6310 -3.7532
S -0.9831 0.7696 -5.1114
H 0.0803 -1.6553 -4.3272
C 0.8222 -1.3429 -2.3470
O 0.4565 -0.5391 0.3358
H -2.5512 1.1450 4.7147
H -0.3279 -0.8452 4.2473
C -1.7457 1.4919 4.0694
H 0.6893 1.6065 -3.6411
C -0.2861 0.3806 2.5177
C -1.7533 0.7165 2.7179
H -2.2739 -0.7120 -2.0770
H -2.3299 -0.2054 2.8015
H -1.9064 2.5572 3.9113
H 1.8039 -2.1131 2.5462
H 1.1392 1.7712 -5.3189
H 2.5570 0.1092 -4.0459
C 1.6628 -0.2563 3.7199
H -2.1873 1.2958 1.9060
C 0.1910 0.0685 3.9273
H 2.4249 -0.7075 1.7015
H -1.6071 1.6013 -2.9813
C 1.6153 -0.1714 -4.5282
H -0.4298 1.0495 5.7945
C 1.6477 -1.0483 2.3836
C -0.6269 -0.6502 -0.4378
C 0.2617 -0.7966 1.7426
C -1.8121 0.6567 -3.5014
H 1.7085 -2.2408 -4.0533
H 0.2935 2.1072 4.5872
N -1.4993 -0.4997 -2.6936
H -0.3972 -1.6593 1.8362
H 2.2305 0.6695 3.6090
O -1.7267 -0.9375 -0.0315
H 0.5539 -2.3452 -2.0029
C 0.7259 1.0738 -4.5913
H 0.0885 0.6437 -1.9249
H 2.1116 -0.8253 4.5318

Structure: O=C(O[C@H]1CC[C@H]2CCC[C@@H]21)[C@H]1CCCCSCN1

38
C16H18N2O2
C -0.4918 1.3148 -0.4370
C 2.1019 -0.1498 -1.1571
C 1.2762 -1.4448 -1.1974
H 3.3664 -2.4468 0.2366
H 0.4152 -1.3669 -1.8596
H -4.9639 2.2647 -1.0764
H 1.9805 1.8203 -0.2722
H 0.9007 -1.6828 -0.1994
O 0.3747 0.7357 0.4068
C 2.2864 -2.5081 -1.6214
O -0.1597 1.8685 -1.4585
C -4.5900 1.0707 0.7129
H -6.8075 1.0415 1.1634
C -4.2215 1.7796 -0.4591
H 2.5049 -2.4102 -2.6874
H -2.5609 2.3554 -1.6689
H 4.4370 -2.5956 -1.1532
C 3.5163 -2.1322 -0.8003
C -1.9015 1.1974 0.0209
H 4.6489 -0.5252 1.0415
C -2.8971 1.8315 -0.7867
H 4.2330 -0.2928 -1.6802
C -5.7830 0.7889 1.3691
C 3.5696 -0.5971 -0.8714
H 2.6861 1.0640 1.9593
H -1.4728 0.0282 1.7667
H 4.4587 1.0368 0.2549
H 2.2296 -0.5944 1.5618
C 1.7533 0.7900 0.0030
C 3.9649 0.0834 0.4507
H -6.0593 -0.3198 3.1388
C -3.5935 0.4384 1.5121
N -4.1271 -0.1860 2.5784
H 1.9406 -3.5254 -1.4425
N -5.4360 0.0541 2.4458
C 2.6323 0.3351 1.1530
C -2.2265 0.5054 1.1599
H 2.0151 0.3734 -2.1066

Structure: O=C(O[C@H]1CC[C@H]2CCC[C@H]21)c1ccc2c[nH]nc2c1

38
C16H18N2O2
O 0.9322 0.0519 0.6238
H -1.3649 2.6991 -2.4619
H -2.0235 -0.5522 3.1665
C 1.7139 1.2661 0.5663
C -1.8659 -1.3747 2.4849
H -3.4273 -2.5912 3.2783
N -1.2342 -4.4769 -0.1403
C 1.0595 2.2816 -0.3531
H 3.1369 -0.1593 -0.2014
H 1.4498 3.7402 -2.6493
H -0.8192 3.2311 0.2755
H 0.2495 -2.1191 -0.1167
C 0.8190 2.8484 -2.6371
H -0.7212 4.2227 -1.8951
C 1.4472 1.7959 -1.7409
H -2.3251 -6.1727 -0.1252
H -0.9863 1.6266 -0.4223
H -3.7127 -5.3537 1.8049
H 0.9333 0.8401 -1.9009
H 1.8579 1.6177 1.5838
C -0.8183 -1.2391 1.5206
H 0.6798 2.5285 -3.6685
H 3.8891 1.3135 0.3824
C -2.9130 -4.7938 1.3549
H 1.5889 3.2295 -0.1867
C 2.9360 1.5338 -1.5923
C -0.5328 3.1507 -1.9244
C -2.3760 -3.5384 1.6171
C -0.0403 0.0288 1.5491
H 3.4817 2.4786 -1.6400
C -0.5421 -2.2263 0.6086
C -0.4269 2.5608 -0.4857
N -2.1990 -5.2811 0.3195
C -1.3341 -3.3958 0.6553
O -0.2584 0.9326 2.3200
C 3.0329 0.9239 -0.1658
C -2.6385 -2.4988 2.5454
H 3.3520 0.8712 -2.3491

Structure: O=C(O[C@H]1CC[C@@H]2CCC[C@H]21)c1ccc2c[nH]nc2c1